A relaxed molecule: calculated positions (nm); atoms in the order of the SMILES, hydrogens last

17
C7H4F3NO2
O 0.2224 -0.4211 0.0161
N 0.1566 -0.3318 -0.0170
O 0.1541 -0.2288 0.0896
C 0.0814 -0.1189 0.0495
C -0.0056 -0.0633 0.1424
C -0.0778 0.0502 0.1085
C -0.0638 0.1059 -0.0183
C -0.1387 0.2308 -0.0533
F -0.1640 0.2387 -0.1843
F -0.0695 0.3410 -0.0205
F -0.2559 0.2384 0.0107
C 0.0234 0.0494 -0.1107
C 0.0975 -0.0630 -0.0767
H -0.0156 -0.1091 0.2397
H -0.1458 0.0944 0.1798
H 0.0342 0.0935 -0.2086
H 0.1670 -0.1065 -0.1469

Bonds of each atom but hydrogen, with their lengths:
O1: N2 0.1158
N2: O1 0.1158, O3 0.1483
O3: N2 0.1483, C4 0.1377
C4: O3 0.1377, C5 0.1389, C13 0.1390
C5: C4 0.1389, C6 0.1387, H14 0.1080
C6: C5 0.1387, C7 0.1392, H15 0.1080
C7: C6 0.1392, C8 0.1498, C12 0.1390
C8: C7 0.1498, F9 0.1337, F10 0.1342, F11 0.1338
F9: C8 0.1337
F10: C8 0.1342
F11: C8 0.1338
C12: C7 0.1390, C13 0.1389, H16 0.1079
C13: C4 0.1390, C12 0.1389, H17 0.1079

Double bond: O1=N2
Aromatic bonds: C4:C5, C4:C13, C5:C6, C6:C7, C7:C12, C12:C13

SMILES: O=NOc1ccc(C(F)(F)F)cc1